## Calculated effects of one substituent (isolated molecules, 298.15 K, machine-learned potential, ±0.02 eV)

### Bond dissociation enthalpy

substituent: molecule; product; bond dissociation enthalpy (eV)
azidocarbonyl: CC(CCC(F)(F)F)C(=O)N=[N+]=[N-]; CC(C[CH]C(F)(F)F)C(=O)N=[N+]=[N-] + [H]; 4.411
methyl: CC(C)CCC(F)(F)F; CC(C)C[CH]C(F)(F)F + [H]; 4.409
nitro: CC(CCC(F)(F)F)[N+](=O)[O-]; CC(C[CH]C(F)(F)F)[N+](=O)[O-] + [H]; 4.439
isopropyl: CC(C)C(C)CCC(F)(F)F; CC(C)C(C)C[CH]C(F)(F)F + [H]; 4.388
H: CCCCC(F)(F)F; CCC[CH]C(F)(F)F + [H]; 4.424
carbamoyl: CC(CCC(F)(F)F)C(N)=O; CC(C[CH]C(F)(F)F)C(N)=O + [H]; 4.404
diazomethyl: CC(C=[N+]=[N-])CCC(F)(F)F; CC(C=[N+]=[N-])C[CH]C(F)(F)F + [H]; 4.419
methoxycarbonyl: COC(=O)C(C)CCC(F)(F)F; COC(=O)C(C)C[CH]C(F)(F)F + [H]; 4.443
amino: CC(N)CCC(F)(F)F; CC(N)C[CH]C(F)(F)F + [H]; 4.419
acetyl: CC(=O)C(C)CCC(F)(F)F; CC(=O)C(C)C[CH]C(F)(F)F + [H]; 4.405
fluoro: CC(F)CCC(F)(F)F; CC(F)C[CH]C(F)(F)F + [H]; 4.445
chloro: CC(Cl)CCC(F)(F)F; CC(Cl)C[CH]C(F)(F)F + [H]; 4.441
bromo: CC(Br)CCC(F)(F)F; CC(Br)C[CH]C(F)(F)F + [H]; 4.443
hydroxymethyl: CC(CO)CCC(F)(F)F; CC(CO)C[CH]C(F)(F)F + [H]; 4.400
acetamido: CC(=O)NC(C)CCC(F)(F)F; CC(=O)NC(C)C[CH]C(F)(F)F + [H]; 4.420
trifluoromethyl: CC(CCC(F)(F)F)C(F)(F)F; CC(C[CH]C(F)(F)F)C(F)(F)F + [H]; 4.411
hydroxy: CC(O)CCC(F)(F)F; CC(O)C[CH]C(F)(F)F + [H]; 4.442
dimethylamino: CC(CCC(F)(F)F)N(C)C; CC(C[CH]C(F)(F)F)N(C)C + [H]; 4.414
carboxy: CC(CCC(F)(F)F)C(=O)O; CC(C[CH]C(F)(F)F)C(=O)O + [H]; 4.420
acetoxy: CC(=O)OC(C)CCC(F)(F)F; CC(=O)OC(C)C[CH]C(F)(F)F + [H]; 4.443
ethyl: CCC(C)CCC(F)(F)F; CCC(C)C[CH]C(F)(F)F + [H]; 4.404
phenyl: CC(CCC(F)(F)F)c1ccccc1; CC(C[CH]C(F)(F)F)c1ccccc1 + [H]; 4.433
formyl: CC(C=O)CCC(F)(F)F; CC(C=O)C[CH]C(F)(F)F + [H]; 4.407
cyano: CC(C#N)CCC(F)(F)F; CC(C#N)C[CH]C(F)(F)F + [H]; 4.445
methoxy: COC(C)CCC(F)(F)F; COC(C)C[CH]C(F)(F)F + [H]; 4.429
benzyl: CC(CCC(F)(F)F)Cc1ccccc1; CC(C[CH]C(F)(F)F)Cc1ccccc1 + [H]; 4.397
methylthio: CSC(C)CCC(F)(F)F; CSC(C)C[CH]C(F)(F)F + [H]; 4.414
tert-butyl: CC(CCC(F)(F)F)C(C)(C)C; CC(C[CH]C(F)(F)F)C(C)(C)C + [H]; 4.377
ethynyl: C#CC(C)CCC(F)(F)F; C#CC(C)C[CH]C(F)(F)F + [H]; 4.437
mercapto: CC(S)CCC(F)(F)F; CC(S)C[CH]C(F)(F)F + [H]; 4.431
methylsulfonyl: CC(CCC(F)(F)F)S(C)(=O)=O; CC(C[CH]C(F)(F)F)S(C)(=O)=O + [H]; 4.409
aminomethyl: CC(CN)CCC(F)(F)F; CC(CN)C[CH]C(F)(F)F + [H]; 4.380
vinyl: C=CC(C)CCC(F)(F)F; C=CC(C)C[CH]C(F)(F)F + [H]; 4.420
cyclopropyl: CC(CCC(F)(F)F)C1CC1; CC(C[CH]C(F)(F)F)C1CC1 + [H]; 4.414

substituent: molecule; product; bond dissociation enthalpy (eV)
acetamido: C#CCC(=O)Nc1cccc(NC(C)=O)c1; C#CCC(=O)Nc1[c]c(NC(C)=O)ccc1 + [H]; 4.919
mercapto: C#CCC(=O)Nc1cccc(S)c1; C#CCC(=O)Nc1[c]c(S)ccc1 + [H]; 4.908
cyclopropyl: C#CCC(=O)Nc1cccc(C2CC2)c1; C#CCC(=O)Nc1[c]c(C2CC2)ccc1 + [H]; 4.919
hydroxymethyl: C#CCC(=O)Nc1cccc(CO)c1; C#CCC(=O)Nc1[c]c(CO)ccc1 + [H]; 4.920
cyano: C#CCC(=O)Nc1cccc(C#N)c1; C#CCC(=O)Nc1[c]c(C#N)ccc1 + [H]; 4.990
methoxycarbonyl: C#CCC(=O)Nc1cccc(C(=O)OC)c1; C#CCC(=O)Nc1[c]c(C(=O)OC)ccc1 + [H]; 4.968
methylsulfonyl: C#CCC(=O)Nc1cccc(S(C)(=O)=O)c1; C#CCC(=O)Nc1[c]c(S(C)(=O)=O)ccc1 + [H]; 4.961
tert-butyl: C#CCC(=O)Nc1cccc(C(C)(C)C)c1; C#CCC(=O)Nc1[c]c(C(C)(C)C)ccc1 + [H]; 4.847
vinyl: C#CCC(=O)Nc1cccc(C=C)c1; C#CCC(=O)Nc1[c]c(C=C)ccc1 + [H]; 4.884
methyl: C#CCC(=O)Nc1cccc(C)c1; C#CCC(=O)Nc1[c]c(C)ccc1 + [H]; 4.912
H: C#CCC(=O)Nc1ccccc1; C#CCC(=O)Nc1[c]cccc1 + [H]; 4.907
isopropyl: C#CCC(=O)Nc1cccc(C(C)C)c1; C#CCC(=O)Nc1[c]c(C(C)C)ccc1 + [H]; 4.880
methoxy: C#CCC(=O)Nc1cccc(OC)c1; C#CCC(=O)Nc1[c]c(OC)ccc1 + [H]; 4.892
amino: C#CCC(=O)Nc1cccc(N)c1; C#CCC(=O)Nc1[c]c(N)ccc1 + [H]; 4.939
dimethylamino: C#CCC(=O)Nc1cccc(N(C)C)c1; C#CCC(=O)Nc1[c]c(N(C)C)ccc1 + [H]; 4.832
aminomethyl: C#CCC(=O)Nc1cccc(CN)c1; C#CCC(=O)Nc1[c]c(CN)ccc1 + [H]; 4.896
trifluoromethyl: C#CCC(=O)Nc1cccc(C(F)(F)F)c1; C#CCC(=O)Nc1[c]c(C(F)(F)F)ccc1 + [H]; 4.973
phenyl: C#CCC(=O)Nc1cccc(-c2ccccc2)c1; C#CCC(=O)Nc1[c]c(-c2ccccc2)ccc1 + [H]; 4.891
carboxy: C#CCC(=O)Nc1cccc(C(=O)O)c1; C#CCC(=O)Nc1[c]c(C(=O)O)ccc1 + [H]; 4.972
fluoro: C#CCC(=O)Nc1cccc(F)c1; C#CCC(=O)Nc1[c]c(F)ccc1 + [H]; 5.043
methylthio: C#CCC(=O)Nc1cccc(SC)c1; C#CCC(=O)Nc1[c]c(SC)ccc1 + [H]; 4.865
bromo: C#CCC(=O)Nc1cccc(Br)c1; C#CCC(=O)Nc1[c]c(Br)ccc1 + [H]; 4.966
acetoxy: C#CCC(=O)Nc1cccc(OC(C)=O)c1; C#CCC(=O)Nc1[c]c(OC(C)=O)ccc1 + [H]; 4.923
formyl: C#CCC(=O)Nc1cccc(C=O)c1; C#CCC(=O)Nc1[c]c(C=O)ccc1 + [H]; 4.955
hydroxy: C#CCC(=O)Nc1cccc(O)c1; C#CCC(=O)Nc1[c]c(O)ccc1 + [H]; 4.933
acetyl: C#CCC(=O)Nc1cccc(C(C)=O)c1; C#CCC(=O)Nc1[c]c(C(C)=O)ccc1 + [H]; 4.873
carbamoyl: C#CCC(=O)Nc1cccc(C(N)=O)c1; C#CCC(=O)Nc1[c]c(C(N)=O)ccc1 + [H]; 4.788
ethyl: C#CCC(=O)Nc1cccc(CC)c1; C#CCC(=O)Nc1[c]c(CC)ccc1 + [H]; 4.911
ethynyl: C#CCC(=O)Nc1cccc(C#C)c1; C#CCC(=O)Nc1[c]c(C#C)ccc1 + [H]; 4.967
nitro: C#CCC(=O)Nc1cccc([N+](=O)[O-])c1; C#CCC(=O)Nc1[c]c([N+](=O)[O-])ccc1 + [H]; 5.037
chloro: C#CCC(=O)Nc1cccc(Cl)c1; C#CCC(=O)Nc1[c]c(Cl)ccc1 + [H]; 4.989

### Proton affinity

substituent: molecule; product; proton affinity (eV)
tert-butyl: CC(C)(C)C(CO)CO; CC(C)(C)C(CO)C[OH2+]; 9.040
H: OCCCO; OCCC[OH2+]; 8.855
4-nitrophenyl: O=[N+]([O-])c1ccc(C(CO)CO)cc1; O=[N+]([O-])c1ccc(C(CO)C[OH2+])cc1; 8.648
cyclopropyl: OCC(CO)C1CC1; OCC(C[OH2+])C1CC1; 8.995
trimethylsilyl: C[Si](C)(C)C(CO)CO; C[Si](C)(C)C(CO)C[OH2+]; 9.151
phenyl: OCC(CO)c1ccccc1; OCC(C[OH2+])c1ccccc1; 8.965
2-thienyl: OCC(CO)c1cccs1; OCC(C[OH2+])c1cccs1; 8.937
ethyl: CCC(CO)CO; CCC(CO)C[OH2+]; 8.958
fluoromethyl: OCC(CO)CF; OCC(C[OH2+])CF; 8.826
methoxycarbonyl: COC(=O)C(CO)CO; COC(=O)C(CO)C[OH2+]; 9.065
4-pyridyl: OCC(CO)c1ccncc1; OCC(C[OH2+])c1ccncc1; 8.750
dimethylphosphino: CP(C)C(CO)CO; CP(C)C(CO)C[OH2+]; 9.005
allyl: C=CCC(CO)CO; C=CCC(CO)C[OH2+]; 9.035
4-methylphenyl: Cc1ccc(C(CO)CO)cc1; Cc1ccc(C(CO)C[OH2+])cc1; 9.025
trifluoromethyl: OCC(CO)C(F)(F)F; OCC(C[OH2+])C(F)(F)F; 8.521
hydroxy: glycerol, OCC(O)CO; OCC(O)C[OH2+]; 8.744
fluoro: OCC(F)CO; OCC(F)C[OH2+]; 8.574
propynyl: CC#CC(CO)CO; CC#CC(CO)C[OH2+]; 8.923
4-cyanophenyl: N#Cc1ccc(C(CO)CO)cc1; N#Cc1ccc(C(CO)C[OH2+])cc1; 8.663
isopropyl: CC(C)C(CO)CO; CC(C)C(CO)C[OH2+]; 8.975
methoxymethyl: COCC(CO)CO; COCC(CO)C[OH2+]; 9.264
4-(trifluoromethyl)phenyl: OCC(CO)c1ccc(C(F)(F)F)cc1; OCC(C[OH2+])c1ccc(C(F)(F)F)cc1; 8.759
ethynyl: C#CC(CO)CO; C#CC(CO)C[OH2+]; 8.775
methylthio: CSC(CO)CO; CSC(CO)C[OH2+]; 8.794
chloro: OCC(Cl)CO; OCC(Cl)C[OH2+]; 8.564
oxiranyl: OCC(CO)C1CO1; OCC(C[OH2+])C1CO1; 9.109
methyl: CC(CO)CO; CC(CO)C[OH2+]; 8.922
4-chlorophenyl: OCC(CO)c1ccc(Cl)cc1; OCC(C[OH2+])c1ccc(Cl)cc1; 8.849
carboxy: O=C(O)C(CO)CO; O=C(O)C(CO)C[OH2+]; 8.896
mercapto: OCC(S)CO; OCC(S)C[OH2+]; 8.631
methoxy: COC(CO)CO; COC(CO)C[OH2+]; 8.882
methylsulfonyl: CS(=O)(=O)C(CO)CO; CS(=O)(=O)C(CO)C[OH2+]; 8.823
nitro: O=[N+]([O-])C(CO)CO; O=[N+]([O-])C(CO)C[OH2+]; 8.431
isopropenyl: C=C(C)C(CO)CO; C=C(C)C(CO)C[OH2+]; 8.948
propargyl: C#CCC(CO)CO; C#CCC(CO)C[OH2+]; 8.981
bromo: OCC(Br)CO; OCC(Br)C[OH2+]; 8.580
carboxymethyl: O=C(O)CC(CO)CO; O=C(O)CC(CO)C[OH2+]; 9.244
formyl: O=CC(CO)CO; O=CC(CO)C[OH2+]; 8.805
phenoxy: OCC(CO)Oc1ccccc1; OCC(C[OH2+])Oc1ccccc1; 8.905
hydroxymethyl: OCC(CO)CO; OCC(CO)C[OH2+]; 9.181